Heats of reaction, computed (gas phase, 298.15 K, from a machine-learned potential, ±0.03 eV):

reaction: type; reaction enthalpy (eV)
- c1ccc(C2CCNC2)cc1 + nitric acid, O[N+](=O)[O-] → O=[N+]([O-])c1ccccc1C1CCNC1 + water, O: nitration of the aromatic ring with nitric acid; -1.244
- COc1cc(O)cc2c(C#N)nccc12 + water, O → COc1cc(O)cc2c(C(N)=O)nccc12: addition of water to the C≡N bond; -0.948
- CC(C)CNS(=O)(=O)CC1CC1 + methane, C → isobutane, CC(C)C + CNS(=O)(=O)CC1CC1: exchange of groups with methane; 0.215
- O=COc1cscc1S + water, O → formic acid, O=CO + Oc1cscc1S: hydrolysis of the C(=O)-O bond; -0.140
- CC(=O)OCC(N)=O + water, O → acetic acid, CC(=O)O + NC(=O)CO: hydrolysis of the C(=O)-O bond; 0.066
- C=CCC(Br)CCc1ccc(C(F)(F)F)cc1 + hydrogen chloride, Cl → FC(F)(F)c1ccc(CCC(Br)CCCCl)cc1: addition of hydrogen chloride to the C=C bond; -0.621
- phenoxycyclopropane, c1ccc(OC2CC2)cc1 + hydrogen, [H][H] → CC(C)Oc1ccccc1: opening of the three-membered ring with hydrogen; -1.747
- N=C(CF)CC1CO1 + water, O → N=C(CF)CC(O)CO: opening of the epoxide with water; -1.124
- CCC1CCN(Cc2ccccc2)C1 + chlorine, ClCl → CCC1(Cl)CCN(Cc2ccccc2)C1 + hydrogen chloride, Cl: chlorination of a saturated carbon; -1.412
- Nc1cccc(C=CCCl)c1 + methane, C → C=CCCl + Cc1cccc(N)c1: exchange of groups with methane; 0.322
- CC(C)c1ccnc(C(F)(F)F)n1 + nitric acid, O[N+](=O)[O-] → CC(C)c1nc(C(F)(F)F)ncc1[N+](=O)[O-] + water, O: nitration of the aromatic ring with nitric acid; -0.978
- COC(=O)CC(=NC[N+](=O)[O-])OC + hydrogen, [H][H] → COC(=O)CC(NC[N+](=O)[O-])OC: hydrogenation of the C=N bond; -0.741